Bond lengths and angles of COC(=O)C[C@H](c1csnn1)[C@H]1[C@@H](N)[C@H](OC)C[C@H]2CC[C@@]21C, computed (isolated molecules, atoms numbered as in the SMILES, hydrogens last)

bond	length (Å)
C1-O2	1.433
O2-C3	1.340
C3=O4	1.207
C3-C5	1.506
C5-C6	1.528
C6-C7	1.503
C7:C8	1.371
C8:S9	1.684
S9:N10	1.685
N10:N11	1.286
C6-C12	1.537
C12-C13	1.559
C13-N14	1.470
C13-C15	1.549
C15-O16	1.421
O16-C17	1.410
C15-C18	1.534
C18-C19	1.506
C19-C20	1.539
C20-C21	1.560
C21-C22	1.561
C22-C23	1.529
N11:C7	1.370
C22-C12	1.530
C22-C19	1.535

angle	value (degrees)
C1-O2-C3	114.5
O2-C3-O4	123.3
O2-C3-C5	111.4
O4-C3-C5	125.3
C3-C5-C6	112.2
C5-C6-C7	109.5
C5-C6-C12	110.8
C7-C6-C12	111.8
C6-C7-C8	127.3
C6-C7-N11	119.7
C8-C7-N11	113.0
C7-C8-S9	108.4
C8-S9-N10	93.0
S9-N10-N11	111.1